Calculated proton affinities (isolated molecules, 298.15 K, ±3 kJ/mol)

**CC(=O)Nc1ccc(Cl)[nH]1**

{"ion_formed": "CC(=[OH+])Nc1ccc(Cl)[nH]1", "atom": "O", "proton_affinity_kj_per_mol": 865}

**C#CCCc1cccc(CN)c1**

{"ion_formed": "C#CCCc1cccc(C[NH3+])c1", "atom": "N", "proton_affinity_kj_per_mol": 941}

**COC(=O)NC(c1cc(C(F)F)ncn1)S(C)(=O)=O**

{"ion_formed": "COC(=O)NC(c1cc(C(F)F)nc[nH+]1)S(C)(=O)=O", "atom": "N", "proton_affinity_kj_per_mol": 895}
{"ion_formed": "COC(=O)NC(c1cc(C(F)F)[nH+]cn1)S(C)(=O)=O", "atom": "N", "proton_affinity_kj_per_mol": 877}
{"ion_formed": "COC(=[OH+])NC(c1cc(C(F)F)ncn1)S(C)(=O)=O", "atom": "O", "proton_affinity_kj_per_mol": 846}

**CCCc1cnc2ccc(B(O)O)c(C(O)NC(C)=O)c2c1C**

{"ion_formed": "CCCc1c[nH+]c2ccc(B(O)O)c(C(O)NC(C)=O)c2c1C", "atom": "N", "proton_affinity_kj_per_mol": 976}
{"ion_formed": "CCCc1cnc2ccc(B(O)O)c(C(O)NC(C)=[OH+])c2c1C", "atom": "O", "proton_affinity_kj_per_mol": 919}

**CC(=O)NC1CCCCCCC1C=NOC(C)C**

{"ion_formed": "CC(=O)NC1CCCCCCC1C=[NH+]OC(C)C", "atom": "N", "proton_affinity_kj_per_mol": 967}
{"ion_formed": "CC(=[OH+])NC1CCCCCCC1C=NOC(C)C", "atom": "O", "proton_affinity_kj_per_mol": 937}
{"ion_formed": "CC(=O)NC1CCCCCCC1C=N[OH+]C(C)C", "atom": "O", "proton_affinity_kj_per_mol": 891}

**COc1cn[nH]c1Br**

{"ion_formed": "COc1c[nH+][nH]c1Br", "atom": "N", "proton_affinity_kj_per_mol": 893}
{"ion_formed": "C[OH+]c1cn[nH]c1Br", "atom": "O", "proton_affinity_kj_per_mol": 763}

**CC(=O)c1cc(C(=O)O)nc(C(F)(F)F)n1**

{"ion_formed": "CC(=O)c1cc(C(=O)O)[nH+]c(C(F)(F)F)n1", "atom": "N", "proton_affinity_kj_per_mol": 843}
{"ion_formed": "CC(=O)c1cc(C(=O)O)nc(C(F)(F)F)[nH+]1", "atom": "N", "proton_affinity_kj_per_mol": 839}
{"ion_formed": "CC(=[OH+])c1cc(C(=O)O)nc(C(F)(F)F)n1", "atom": "O", "proton_affinity_kj_per_mol": 797}
{"ion_formed": "CC(=O)c1cc(C(O)=[OH+])nc(C(F)(F)F)n1", "atom": "O", "proton_affinity_kj_per_mol": 790}
{"ion_formed": "CC(=O)c1cc(C(=O)[OH2+])nc(C(F)(F)F)n1", "atom": "O", "proton_affinity_kj_per_mol": 714}